Geometry and vibrations (computed, isolated molecules, Å, at the energy minimum)

**c1ncc(OC[C@H]2OCC[C@@H]3NCC[C@H]23)[nH]1, C11H17N3O2**

33
c1ncc(OC[C@H]2OCC[C@@H]3NCC[C@H]23)[nH]1
C 0.7372 0.5196 -4.5592
N 1.9313 0.9689 -4.8589
C 2.5140 1.3021 -3.6526
C 1.6386 1.0496 -2.6368
O 1.7329 1.2684 -1.3047
C 1.5255 0.1237 -0.4774
C 0.1789 0.1574 0.2102
O -0.8192 -0.0777 -0.7774
C -2.1258 0.0540 -0.2335
C -2.3823 -1.0393 0.7833
C -1.3182 -1.0522 1.8666
N -1.5016 -0.0087 2.8752
C -0.2250 0.0082 3.5959
C 0.8849 -0.3686 2.5814
C 0.1227 -0.8718 1.3393
N 0.5002 0.5528 -3.2187
H 0.0106 0.1532 -5.2632
H 3.5068 1.7080 -3.5852
H 2.3142 0.1307 0.2737
H 1.6107 -0.7908 -1.0681
H 0.0260 1.1659 0.6199
H -2.8169 -0.0171 -1.0708
H -2.2332 1.0519 0.2081
H -2.3705 -1.9968 0.2612
H -3.3662 -0.9165 1.2376
H -1.3642 -2.0061 2.3991
H -1.6293 0.8842 2.4117
H -0.2741 -0.7387 4.3884
H -0.0653 0.9765 4.0639
H 1.5478 -1.1321 2.9843
H 1.5018 0.4969 2.3374
H 0.5179 -1.8179 0.9624
H -0.3104 0.2621 -2.6933

Vibrational wavenumbers, cm⁻¹: 35, 55, 72, 84, 118, 138, 198, 212, 238, 291, 360, 372, 381, 445, 462, 507, 533, 612, 622, 663, 684, 697, 707, 719, 810, 816, 826, 834, 852, 870, 916, 925, 928, 940, 985, 997, 1013, 1039, 1069, 1070, 1079, 1103, 1114, 1126, 1131, 1134, 1161, 1185, 1223, 1234, 1252, 1259, 1272, 1277, 1294, 1307, 1319, 1330, 1340, 1365, 1369, 1380, 1389, 1396, 1407, 1422, 1430, 1449, 1471, 1478, 1491, 1500, 1515, 1518, 1519, 1640, 2977, 2997, 3026, 3046, 3050, 3054, 3055, 3059, 3101, 3104, 3109, 3112, 3124, 3259, 3272, 3497, 3590
Zero-point energy: 179.3 kcal/mol
Entropy at 298.15 K (vibrations below 60 cm^-1 counted as 60): 487.2 J/(mol K)
Rotational constants (GHz): 1.361, 0.281, 0.245

**c1ncc(OC[C@H]2OCC[C@@H]3NCC[C@@H]23)[nH]1, C11H17N3O2**

33
c1ncc(OC[C@H]2OCC[C@@H]3NCC[C@@H]23)[nH]1
C -3.9139 2.0894 -0.0001
N -4.1990 2.2812 1.2658
C -3.5648 1.2614 1.9441
C -2.8998 0.4622 1.0587
O -2.2020 -0.6836 1.2338
C -0.7824 -0.5796 1.0936
C -0.3300 -0.9926 -0.2988
O -0.7485 -0.0637 -1.3134
C -0.0650 1.1908 -1.3087
C 1.4442 1.0512 -1.4681
C 1.9333 0.1239 -0.3829
N 3.3384 -0.2617 -0.4250
C 3.4038 -1.4738 0.4198
C 1.9711 -2.0844 0.5007
C 1.1703 -1.1959 -0.4509
N -3.1354 0.9901 -0.1868
H -4.2390 2.7107 -0.8162
H -3.6335 1.1510 3.0110
H -0.4627 0.4290 1.3605
H -0.3645 -1.2751 1.8192
H -0.8686 -1.9089 -0.5435
H -0.4951 1.7485 -2.1383
H -0.2911 1.7390 -0.3879
H 1.6726 0.6240 -2.4482
H 1.9095 2.0354 -1.4064
H 1.7567 0.5927 0.5941
H 3.5591 -0.5203 -1.3805
H 4.1312 -2.1704 0.0097
H 3.7454 -1.1895 1.4138
H 1.9499 -3.1320 0.2066
H 1.5978 -2.0223 1.5221
H 1.3119 -1.5700 -1.4711
H -2.7000 0.6432 -1.0270

Vibrational wavenumbers, cm⁻¹: 26, 51, 67, 99, 122, 134, 190, 216, 246, 295, 340, 376, 404, 413, 464, 485, 537, 573, 614, 659, 684, 698, 714, 738, 783, 802, 816, 829, 838, 874, 906, 924, 941, 942, 989, 1011, 1021, 1024, 1042, 1074, 1101, 1110, 1112, 1131, 1134, 1147, 1173, 1182, 1209, 1249, 1258, 1260, 1277, 1288, 1294, 1310, 1318, 1334, 1346, 1354, 1360, 1380, 1393, 1399, 1411, 1420, 1427, 1445, 1472, 1488, 1491, 1503, 1516, 1520, 1522, 1636, 2987, 3012, 3012, 3035, 3054, 3060, 3070, 3074, 3095, 3104, 3107, 3119, 3126, 3259, 3270, 3492, 3604
Zero-point energy: 179.3 kcal/mol
Entropy at 298.15 K (vibrations below 60 cm^-1 counted as 60): 486.7 J/(mol K)
Rotational constants (GHz): 1.302, 0.297, 0.268

**CN(C)[C@](O)(C#N)CCF, C6H11FN2O**

21
CN(C)[C@](O)(C#N)CCF
C 0.4417 2.1603 -0.1115
N -0.1598 0.8532 0.1499
C -1.5185 0.8279 -0.3801
C 0.6724 -0.2351 -0.3381
O 1.9664 -0.1289 0.1897
C 0.8381 -0.1499 -1.8231
N 0.8496 -0.0509 -2.9752
C 0.0623 -1.6058 -0.0078
C -0.2992 -1.7573 1.4503
F 0.8515 -1.6447 2.2389
H -0.1494 2.9153 0.4011
H 0.4600 2.3970 -1.1830
H 1.4553 2.1825 0.2714
H -2.0451 -0.0725 -0.0740
H -2.0559 1.6809 0.0269
H -1.5435 0.8968 -1.4756
H 1.9108 -0.4036 1.1118
H -0.8294 -1.7838 -0.6079
H 0.7973 -2.3585 -0.2898
H -0.7215 -2.7413 1.6421
H -0.9834 -0.9818 1.7838

Vibrational wavenumbers, cm⁻¹: 74, 104, 132, 135, 186, 209, 229, 246, 321, 340, 372, 420, 434, 438, 488, 535, 594, 619, 686, 868, 907, 973, 1002, 1025, 1068, 1091, 1124, 1151, 1169, 1198, 1250, 1285, 1293, 1313, 1382, 1423, 1440, 1444, 1468, 1481, 1502, 1509, 1511, 1516, 1529, 2279, 2981, 2987, 3074, 3084, 3100, 3107, 3123, 3141, 3148, 3173, 3784
Zero-point energy: 109.3 kcal/mol
Entropy at 298.15 K (vibrations below 60 cm^-1 counted as 60): 424.5 J/(mol K)
Rotational constants (GHz): 1.803, 1.027, 0.928

**CSCNC(=O)[C@H](N)C1CC1, C7H14N2OS**

25
CSCNC(=O)[C@H](N)C1CC1
C 1.1588 2.8135 2.1983
S 1.0609 1.5193 3.4464
C 1.3473 0.0836 2.3832
N 0.3120 -0.1452 1.4148
C 0.4698 0.1646 0.1057
O 1.5051 0.5897 -0.3804
C -0.7538 -0.1185 -0.7624
N -1.9858 -0.0715 0.0244
C -0.6138 -1.4869 -1.3765
C -1.2264 -1.7346 -2.7292
C 0.2684 -1.6644 -2.5712
H 2.1277 2.8013 1.7058
H 1.0204 3.7604 2.7141
H 0.3732 2.6936 1.4560
H 2.2802 0.2111 1.8398
H 1.4332 -0.7658 3.0578
H -0.6249 -0.3787 1.7063
H -0.7154 0.6228 -1.5668
H -2.2665 0.8838 0.2042
H -2.7332 -0.5111 -0.4960
H -0.6528 -2.2993 -0.6624
H -1.7165 -0.9006 -3.2111
H -1.6746 -2.6980 -2.9162
H 0.8284 -2.5828 -2.6483
H 0.7783 -0.7863 -2.9366

Vibrational wavenumbers, cm⁻¹: 36, 43, 63, 82, 93, 153, 167, 204, 256, 262, 296, 308, 336, 414, 440, 552, 647, 662, 716, 742, 764, 781, 824, 846, 864, 914, 950, 963, 975, 977, 1046, 1052, 1077, 1088, 1110, 1138, 1142, 1201, 1223, 1238, 1275, 1293, 1323, 1332, 1352, 1364, 1434, 1462, 1473, 1476, 1485, 1519, 1551, 1656, 1742, 3020, 3049, 3076, 3138, 3142, 3143, 3152, 3156, 3162, 3231, 3249, 3503, 3586, 3590
Zero-point energy: 133.8 kcal/mol
Entropy at 298.15 K (vibrations below 60 cm^-1 counted as 60): 475.5 J/(mol K)
Rotational constants (GHz): 2.281, 0.435, 0.417